# Calculated conformers (isolated molecules, atoms numbered as in the SMILES, hydrogens last, from a machine-learned potential, ±0.4 kJ/mol)

## C=CC(=O)[C@H]1CCO[C@H]2[C@H]1[C@H](N)SCN2/C=N\O

conformer	shape	energy above the lowest (kJ/mol)
1	C1-C2-C3-O4 164°; C2-C3-C5-C6 136°; C10-C11-N12-H30 169°; C14-N15-C16-N17 4°; C16-N17-O18-H35 -180°; C3 on C5 axial; N15 on C9 equatorial; C11 on C10 equatorial	0.00
2	C1-C2-C3-O4 13°; C2-C3-C5-C6 133°; C10-C11-N12-H30 170°; C14-N15-C16-N17 9°; C16-N17-O18-H35 -179°; C3 on C5 axial; N15 on C9 equatorial; C11 on C10 equatorial	1.10
3	C1-C2-C3-O4 165°; C2-C3-C5-C6 132°; C10-C11-N12-H30 172°; C14-N15-C16-N17 158°; C16-N17-O18-H35 -12°; C3 on C5 axial; N15 on C9 equatorial; C11 on C10 equatorial; hydrogen bond O18-H···O8 2.03 Å	8.13
4	C1-C2-C3-O4 1°; C2-C3-C5-C6 159°; C10-C11-N12-H30 -170°; C14-N15-C16-N17 -37°; C16-N17-O18-H35 -179°; hydrogen bond N12-H···O4 2.26 Å	8.67
5	C1-C2-C3-O4 11°; C2-C3-C5-C6 125°; C10-C11-N12-H30 174°; C14-N15-C16-N17 158°; C16-N17-O18-H35 -13°; C3 on C5 axial; N15 on C9 equatorial; C11 on C10 equatorial; hydrogen bond O18-H···O8 2.04 Å	8.96

## C=CC(=O)[C@H]1CCO[C@H]2[C@H]1[C@@H](N)SCN2/C=N/O

conformer	shape	energy above the lowest (kJ/mol)
1	C1-C2-C3-O4 -179°; C2-C3-C5-C6 85°; C10-C11-N12-H30 68°; C14-N15-C16-N17 -12°; C16-N17-O18-H35 -178°; C3 on C5 axial; N15 on C9 equatorial; C11 on C10 equatorial	0.00
2	C1-C2-C3-O4 1°; C2-C3-C5-C6 78°; C10-C11-N12-H30 -168°; C14-N15-C16-N17 9°; C16-N17-O18-H35 179°; C3 on C5 axial; N15 on C9 equatorial; C11 on C10 equatorial	10.43
3	C1-C2-C3-O4 -178°; C2-C3-C5-C6 80°; C10-C11-N12-H30 -169°; C14-N15-C16-N17 9°; C16-N17-O18-H35 178°; C3 on C5 axial; N15 on C9 equatorial; C11 on C10 equatorial	11.07

## C=CC(=O)[C@H]1CCOCC[C@H]1[Si](C)(C)COCC

conformer	shape	energy above the lowest (kJ/mol)
1	C1-C2-C3-O4 9°; C2-C3-C5-C6 129°; C10-C11-Si12-C13 -62°; C11-Si12-C15-O16 -69°; Si12-C15-O16-C17 -179°	0.00
2	C1-C2-C3-O4 -7°; C2-C3-C5-C6 -36°; C10-C11-Si12-C13 168°; C11-Si12-C15-O16 177°; Si12-C15-O16-C17 180°	4.79
3	C1-C2-C3-O4 -171°; C2-C3-C5-C6 75°; C10-C11-Si12-C13 67°; C11-Si12-C15-O16 74°; Si12-C15-O16-C17 -179°	7.68
4	C1-C2-C3-O4 -8°; C2-C3-C5-C6 170°; C10-C11-Si12-C13 176°; C11-Si12-C15-O16 -171°; Si12-C15-O16-C17 -171°	8.75
5	C1-C2-C3-O4 -4°; C2-C3-C5-C6 -40°; C10-C11-Si12-C13 44°; C11-Si12-C15-O16 170°; Si12-C15-O16-C17 -177°	9.72

## C=CC(=O)[C@H]1S[C@H](Oc2cccc3c2NCCC3)[C@H]2NCC[C@@H]2S1

conformer	shape	energy above the lowest (kJ/mol)
1	C1-C2-C3-O4 6°; C2-C3-C5-S6 152°; S6-C7-O8-C9 82°; C7-O8-C9-C10 64°; C3 on C5 axial; O8 on C7 equatorial; N20 on C19 equatorial; C22 on C23 equatorial	0.00
2	C1-C2-C3-O4 -4°; C2-C3-C5-S6 75°; S6-C7-O8-C9 83°; C7-O8-C9-C10 65°; C3 on C5 axial; O8 on C7 equatorial; N20 on C19 equatorial; C22 on C23 equatorial	2.71
3	C1-C2-C3-O4 -3°; C2-C3-C5-S6 -56°; S6-C7-O8-C9 82°; C7-O8-C9-C10 -104°	9.41
4	C1-C2-C3-O4 1°; C2-C3-C5-S6 174°; S6-C7-O8-C9 82°; C7-O8-C9-C10 -103°	12.33
5	C1-C2-C3-O4 -1°; C2-C3-C5-S6 -62°; S6-C7-O8-C9 -115°; C7-O8-C9-C10 -101°	16.30

## C=CC(=O)N(C=O)c1nc2nc(Cl)nnc2nc1C#N

conformer	shape	energy above the lowest (kJ/mol)
1	C1-C2-C3-O4 -10°; C2-C3-N5-C6 169°; C3-N5-C6-O7 169°; C3-N5-C8-N9 -48°	0.00
2	C1-C2-C3-O4 -6°; C2-C3-N5-C6 -33°; C3-N5-C6-O7 4°; C3-N5-C8-N9 128°	0.41
3	C1-C2-C3-O4 -140°; C2-C3-N5-C6 -160°; C3-N5-C6-O7 -166°; C3-N5-C8-N9 42°	4.76

## C=CC(=O)c1c(Cl)ccc(CC)c1SC

conformer	shape	energy above the lowest (kJ/mol)
1	C1-C2-C3-O4 179°; C2-C3-C5-C6 86°; C9-C10-C11-C12 -93°; C10-C13-S14-C15 96°	0.00
2	C1-C2-C3-O4 -177°; C2-C3-C5-C6 -88°; C9-C10-C11-C12 -94°; C10-C13-S14-C15 -104°	1.95
3	C1-C2-C3-O4 -179°; C2-C3-C5-C6 -87°; C9-C10-C11-C12 -1°; C10-C13-S14-C15 -96°	4.41
4	C1-C2-C3-O4 6°; C2-C3-C5-C6 90°; C9-C10-C11-C12 -94°; C10-C13-S14-C15 100°	6.08
5	C1-C2-C3-O4 -8°; C2-C3-C5-C6 -92°; C9-C10-C11-C12 -94°; C10-C13-S14-C15 -106°	7.67